## Bond strengths (calculated, isolated molecules, 298.15 K, ±0.02 eV)

### C=C(C)C(C)CC=O

| bond | radicals formed | bond dissociation enthalpy (eV) |
| --- | --- | --- |
| C-H | [CH]=C(C)C(C)CC=O + hydrogen atom, [H] | 4.853 |
| C-H | [CH2]C(CC=O)C(=C)C + hydrogen atom, [H] | 4.410 |
| C-C | C=[C]C(C)CC=O + methyl radical, [CH3] | 4.285 |
| C-C | C=[C]C + C[CH]CC=O | 4.162 |
| C-H | C=C(C)C(C)[CH]C=O + hydrogen atom, [H] | 3.918 |
| C-H | C=C(C)C(C)C[C]=O + hydrogen atom, [H] | 3.859 |
| C-H | [CH2]C(=C)C(C)CC=O + hydrogen atom, [H] | 3.827 |
| C-H | C=C(C)[C](C)CC=O + hydrogen atom, [H] | 3.696 |
| C-C | [CH2]C(C)C(=C)C + formyl radical, [CH]=O | 3.622 |
| C-C | C=C(C)[CH]CC=O + methyl radical, [CH3] | 3.282 |
| C-C | C=C(C)[CH]C + [CH2]C=O | 2.951 |

### C=CC(C)CC=O

| bond | radicals formed | bond dissociation enthalpy (eV) |
| --- | --- | --- |
| C-H | [CH]=CC(C)CC=O + hydrogen atom, [H] | 4.805 |
| C-H | C=[C]C(C)CC=O + hydrogen atom, [H] | 4.687 |
| C-H | [CH2]C(C=C)CC=O + hydrogen atom, [H] | 4.439 |
| C-C | vinyl radical, [CH]=C + C[CH]CC=O | 4.280 |
| C-H | C=CC(C)[CH]C=O + hydrogen atom, [H] | 3.950 |
| C-H | C=CC(C)C[C]=O + hydrogen atom, [H] | 3.859 |
| C-C | [CH2]C(C)C=C + formyl radical, [CH]=O | 3.634 |
| C-H | C=C[C](C)CC=O + hydrogen atom, [H] | 3.620 |
| C-C | C=C[CH]CC=O + methyl radical, [CH3] | 3.235 |
| C-C | C=C[CH]C + [CH2]C=O | 2.896 |